Tautomers (computed, gas phase, 298.15 K, from a machine-learned potential, ±2 kJ/mol)

| tautomer A | tautomer B | ΔH (A to B) (kJ/mol) | ΔG (A to B) (kJ/mol) |
| --- | --- | --- | --- |
| CCC1=NN=CC1=CO | CCc1[nH]ncc1C=O | -108.4 | -108.5 |
| CCc1n[nH]cc1C=O | CCc1[nH]ncc1C=O | -2.5 | -2.7 |
| CCC1=NN=CC1C=O | CCc1[nH]ncc1C=O | -115.3 | -111.3 |
| CS(=O)(=O)CN=C(O)c1cccc(N)c1 | CS(=O)(=O)CNC(=O)c1cccc(N)c1 | -45.7 | -48.5 |
| CS(=O)(=O)C(=N)C(O)OCO | CS(=O)(=O)C(N)C(=O)OCO | -94.0 | -95.3 |
| CS(=O)(=O)C(N)=C(O)OCO | CS(=O)(=O)C(N)C(=O)OCO | -69.4 | -70.0 |
| CC(C=O)C=C(O)O | CC(C=O)CC(=O)O | -92.1 | -95.5 |
| CC(=CO)CC(=O)O | CC(C=O)CC(=O)O | -26.4 | -28.9 |
| CC(C=C(O)O)=CO | CC(C=O)CC(=O)O | -114.4 | -116.9 |
| C=C(O)C=C(O)c1cccc(N)c1 | CC(=O)CC(=O)c1cccc(N)c1 | -66.3 | -69.4 |
| C=C(O)CC(=O)c1cccc(N)c1 | CC(=O)CC(=O)c1cccc(N)c1 | -45.1 | -48.8 |
| CC(=O)C=C(O)c1cccc(N)c1 | CC(=O)CC(=O)c1cccc(N)c1 | 12.2 | 10.5 |
| CC(O)=CC(=O)c1cccc(N)c1 | CC(=O)CC(=O)c1cccc(N)c1 | 14.4 | 10.8 |
| CN(CC(C)(C)C)C(O)=CBr | CN(CC(C)(C)C)C(=O)CBr | -90.6 | -90.9 |
| C=C(O)OCC(=O)c1cccc(CO)c1 | CC(=O)OCC(=O)c1cccc(CO)c1 | -113.2 | -116.9 |
| CC(=O)OC=C(O)c1cccc(CO)c1 | CC(=O)OCC(=O)c1cccc(CO)c1 | -38.3 | -36.7 |
| C=C(O)OC=C(O)c1cccc(CO)c1 | CC(=O)OCC(=O)c1cccc(CO)c1 | -145.7 | -146.6 |
| C=c1ccc(=C(N)C(O)NC)cc1 | CNC(=O)C(N)c1ccc(C)cc1 | -176.5 | -182.7 |
| CNC(O)C(=N)c1ccc(C)cc1 | CNC(=O)C(N)c1ccc(C)cc1 | -81.3 | -84.9 |
| CNC(O)=C(N)c1ccc(C)cc1 | CNC(=O)C(N)c1ccc(C)cc1 | -93.3 | -95.5 |
| CN=C(O)C(N)c1ccc(C)cc1 | CNC(=O)C(N)c1ccc(C)cc1 | -69.9 | -70.9 |
| CC=C1CC([N+](=O)[O-])CC=C1O | C=CC1CC([N+](=O)[O-])CCC1=O | -9.3 | -8.6 |
| C=CC1CC([N+](=O)[O-])CC=C1O | C=CC1CC([N+](=O)[O-])CCC1=O | -32.6 | -33.9 |
| CC=C1CC(=[N+]([O-])O)CC=C1O | C=CC1CC([N+](=O)[O-])CCC1=O | -59.5 | -58.0 |
| CC=C1CC([N+](=O)[O-])CCC1=O | C=CC1CC([N+](=O)[O-])CCC1=O | 17.4 | 18.6 |
| COC(O)C(=N)C(O)=NCCO | COC(=O)C(N)C(=O)NCCO | -136.4 | -136.8 |
| COC(=O)C(=N)C(O)NCCO | COC(=O)C(N)C(=O)NCCO | -100.2 | -101.4 |
| COC(=O)C(N)C(O)=NCCO | COC(=O)C(N)C(=O)NCCO | -60.2 | -58.9 |
| COC(O)C(=N)C(=O)NCCO | COC(=O)C(N)C(=O)NCCO | -84.9 | -86.6 |
| NC(Br)=C(O)OCBr | NC(Br)C(=O)OCBr | -110.2 | -109.5 |
| N=C(Br)C(O)OCBr | NC(Br)C(=O)OCBr | -71.7 | -72.9 |
| COC(=O)COC(O)C(=N)S(C)(=O)=O | COC(=O)COC(=O)C(N)S(C)(=O)=O | -100.6 | -101.3 |
| COC(O)=COC(O)=C(N)S(C)(=O)=O | COC(=O)COC(=O)C(N)S(C)(=O)=O | -186.6 | -186.0 |
| COC(O)=COC(O)C(=N)S(C)(=O)=O | COC(=O)COC(=O)C(N)S(C)(=O)=O | -192.9 | -194.4 |
| COC(=O)COC(O)=C(N)S(C)(=O)=O | COC(=O)COC(=O)C(N)S(C)(=O)=O | -77.0 | -74.0 |